Geometry, computed (isolated molecules, Å, at the energy minimum):

23
C11H9BrN2
N 1.9820 -2.7322 -1.2952
C -0.5904 2.5834 -1.1237
H -2.4415 2.8138 1.7031
C 0.2552 1.0858 0.5758
H 2.2652 0.3631 0.8461
H -0.8072 1.1142 2.4372
C -0.2398 -3.1168 -0.4608
C -1.6693 2.4821 1.0235
H 1.1126 -0.1860 2.0633
H 1.1009 1.2874 -1.3861
Br 0.8335 -4.9962 -2.3022
H -0.9532 -1.6259 0.9071
C -0.7489 1.5217 1.4357
C 0.8777 -3.4398 -1.2388
H -1.1191 -3.7422 -0.4647
H -2.3038 3.7604 -0.5791
C 0.3250 1.6248 -0.7103
N 2.0754 -1.6163 -0.5535
C 1.0589 -1.2438 0.2151
C 1.2416 0.0256 1.0006
C -1.5918 3.0141 -0.2572
H -0.5237 2.9950 -2.1208
C -0.1394 -1.9724 0.2849

Structure: Brc1ccc(Cc2ccccc2)nn1

11
C3H3BF3N
C -1.4976 -0.8115 1.7494
H -1.3681 1.1934 0.5498
F 1.2797 1.7371 -0.5259
F -0.0335 0.9094 -2.0220
N -1.9606 -1.5287 2.5348
C 0.3570 -0.3794 -0.0991
H 1.1607 -0.6407 0.5945
B -0.8802 0.1274 0.7039
C 0.8917 0.5947 -1.1065
H 0.1026 -1.3093 -0.6143
F 1.9484 0.1075 -1.7646

Structure: N#CBCC(F)(F)F